## Calculated reaction thermochemistry (isolated molecules, 298.15 K, ±0.8 kcal/mol)

reaction: ΔH (kcal/mol) | ΔG (kcal/mol)
CC1(OC(F)(F)F)CCC2SCOC21 + FC(F)F = FC(F)(F)OC1(C(F)(F)F)CCC2SCOC21 + C: 2.9 | 4.9
FC(F)(F)OC1(F)CSCC(Cl)C1 + Cl = FC(F)(F)OC1(F)CCCSC1 + ClCl: 30.4 | 29.6
FC(F)(F)OC1(F)CCNC(Cl)O1 + Cl = FC(F)(F)OC1(F)CCNCO1 + ClCl: 28.3 | 27.7